# Heats of reaction, computed (gas phase, 298.15 K, ±0.6 kcal/mol)

| reaction | type | ΔH (kcal/mol) | ΔG (kcal/mol) |
| --- | --- | --- | --- |
| CC(=O)N=Cc1ccc([N+](=O)[O-])cc1 + 3 [H][H] (hydrogen) → CC(=O)N=Cc1ccc(N)cc1 + 2 O (water) | reduction of the nitro group with hydrogen | -112.3 | -109.1 |
| CC(=O)N=Cc1ccc([N+](=O)[O-])cc1 + [H][H] (hydrogen) → CC(=O)NCc1ccc([N+](=O)[O-])cc1 | hydrogenation of the C=N bond | -30.7 | -22.1 |
| CCCC(C)C + C (methane) → CC (ethane) + CCCCC (pentane) | exchange of groups with methane | 3.9 | 3.3 |
| CCCC(C)C + ClCl (chlorine) → CCC(Cl)C(C)C + Cl (hydrogen chloride) | chlorination of a saturated carbon | -32.1 | -31.1 |